Bonds broken and formed (calculated, gas phase, 298.15 K, bond dissociation enthalpies in kcal/mol, ±0.6 kcal/mol)

CC(=O)OC1CCCC(OC(C)=O)C1 + S → CC(=O)S + CC(=O)OC1CCCC(O)C1; broken C-O in CC(=O)OC1CCCC(OC(C)=O)C1 101.0, S-H in S 90.9; formed C-S in CC(=O)S 74.1, O-H in CC(=O)OC1CCCC(O)C1 106.4; ΔH 191.9 - 180.5 = 11.4 kcal/mol